Geometry, computed (gas phase, Å, at the energy minimum):

CN(C)C/C=N\CCO, C6H14N2O:

Rotational constants (GHz): 2.260, 1.181, 0.941

23
CN(C)C/C=N\CCO C6H14N2O
C -2.10 -0.54 -0.72
N -0.72 -0.82 -0.36
C -0.47 -2.25 -0.42
C 0.21 -0.11 -1.24
C 0.11 1.38 -1.02
N 0.72 2.10 -0.18
C 1.72 1.54 0.73
C 1.11 1.16 2.07
O 0.51 -0.11 2.09
H -2.33 -0.85 -1.76
H -2.77 -1.08 -0.05
H -2.31 0.52 -0.63
H -1.16 -2.77 0.25
H 0.55 -2.45 -0.08
H -0.59 -2.66 -1.43
H 0.01 -0.34 -2.29
H 1.22 -0.46 -1.00
H -0.62 1.90 -1.65
H 2.23 0.66 0.32
H 2.46 2.32 0.89
H 0.40 1.94 2.36
H 1.90 1.13 2.82
H -0.07 -0.22 1.31

CCCNC(=O)OCC(=O)OC, C7H13NO4:

Rotational constants (GHz): 1.630, 0.495, 0.429

25
CCCNC(=O)OCC(=O)OC C7H13NO4
C -1.78 -0.45 -2.56
C -0.31 -0.87 -2.62
C 0.64 0.31 -2.72
N 0.54 1.23 -1.60
C 1.07 0.88 -0.41
O 1.80 -0.06 -0.20
O 0.69 1.77 0.55
C 1.02 1.35 1.86
C 0.13 0.21 2.31
O -0.78 -0.24 1.68
O 0.50 -0.21 3.52
C -0.28 -1.28 4.04
H -1.98 0.14 -1.67
H -2.43 -1.32 -2.52
H -2.05 0.13 -3.43
H -0.14 -1.52 -3.48
H -0.05 -1.45 -1.73
H 0.43 0.89 -3.63
H 1.67 -0.03 -2.78
H -0.19 1.91 -1.57
H 0.86 2.21 2.51
H 2.06 1.04 1.92
H -1.32 -0.98 4.13
H -0.21 -2.15 3.38
H 0.13 -1.51 5.01

C=CC[C@](N)(O)Cc1ccc(C#N)cc1, C12H14N2O:

Rotational constants (GHz): 2.006, 0.245, 0.239

29
C=CC[C@](N)(O)Cc1ccc(C#N)cc1 C12H14N2O
C 4.46 1.21 0.69
C 3.23 1.71 0.76
C 2.09 1.01 1.44
C 1.00 0.58 0.46
N 1.56 -0.35 -0.49
O 0.52 1.79 -0.12
C -0.14 -0.12 1.23
C -1.27 -0.54 0.34
C -1.28 -1.81 -0.24
C -2.30 -2.19 -1.10
C -3.33 -1.30 -1.40
C -4.38 -1.68 -2.29
N -5.23 -1.99 -3.01
C -3.33 -0.03 -0.82
C -2.31 0.34 0.04
H 5.26 1.75 0.19
H 4.71 0.26 1.14
H 3.00 2.66 0.30
H 2.45 0.12 1.97
H 1.63 1.68 2.17
H 0.88 -0.61 -1.19
H 2.35 0.08 -0.96
H -0.14 1.56 -0.78
H 0.28 -0.98 1.75
H -0.50 0.59 1.98
H -0.48 -2.51 -0.01
H -2.30 -3.18 -1.54
H -4.14 0.66 -1.04
H -2.32 1.32 0.50

CSc1cc(OC(=O)[C@H]2CC[C@H](C)[C@H]2C(C)=O)c(C=O)nn1, C15H18N2O4S:

Rotational constants (GHz): 0.541, 0.132, 0.118

40
CSc1cc(OC(=O)[C@H]2CC[C@H](C)[C@H]2C(C)=O)c(C=O)nn1 C15H18N2O4S
C -4.06 -5.46 -1.96
S -3.16 -4.76 -0.58
C -2.85 -3.14 -1.16
C -2.13 -2.27 -0.33
C -1.90 -1.01 -0.81
O -1.26 -0.09 -0.03
C -0.03 0.32 -0.49
O 0.51 -0.20 -1.42
C 0.48 1.50 0.28
C -0.16 1.82 1.62
C 0.81 2.86 2.18
C 2.22 2.35 1.80
C 3.20 3.46 1.52
C 1.98 1.40 0.58
C 2.40 0.00 0.97
C 3.87 -0.30 0.90
O 1.59 -0.82 1.35
C -2.41 -0.69 -2.08
C -2.29 0.64 -2.74
O -1.77 1.61 -2.25
N -3.08 -1.57 -2.81
N -3.31 -2.80 -2.36
H -4.29 -6.48 -1.66
H -4.98 -4.91 -2.14
H -3.45 -5.46 -2.85
H -1.75 -2.57 0.64
H 0.32 2.34 -0.40
H -1.18 2.19 1.53
H -0.17 0.93 2.25
H 0.71 3.02 3.25
H 0.64 3.82 1.68
H 2.60 1.75 2.63
H 4.19 3.08 1.28
H 3.30 4.13 2.38
H 2.86 4.06 0.67
H 2.59 1.72 -0.27
H 4.46 0.51 1.33
H 4.15 -0.38 -0.16
H 4.09 -1.24 1.40
H -2.76 0.66 -3.73

CSc1cc(OC(=O)[C@H]2CC[C@H](C)[C@@H]2C(C)=O)c(C=O)nn1, C15H18N2O4S:

Rotational constants (GHz): 0.629, 0.127, 0.119

40
CSc1cc(OC(=O)[C@H]2CC[C@H](C)[C@@H]2C(C)=O)c(C=O)nn1 C15H18N2O4S
C -0.02 1.01 -7.17
S 0.29 -0.36 -6.05
C -0.06 0.37 -4.51
C 0.09 -0.42 -3.35
C -0.19 0.17 -2.16
O -0.11 -0.57 -1.01
C 0.84 -0.19 -0.09
O 1.63 0.68 -0.31
C 0.71 -0.99 1.17
C 2.09 -1.30 1.81
C 2.07 -0.60 3.17
C 0.59 -0.57 3.57
C 0.11 -1.92 4.10
C -0.07 -0.18 2.23
C -1.56 -0.43 2.21
C -2.40 0.58 2.93
O -2.05 -1.40 1.67
C -0.61 1.52 -2.17
C -1.03 2.31 -0.99
O -1.13 1.87 0.14
N -0.71 2.21 -3.30
N -0.43 1.65 -4.48
H 0.65 1.83 -6.96
H -1.05 1.35 -7.08
H 0.16 0.61 -8.16
H 0.40 -1.45 -3.41
H 0.15 -1.90 0.94
H 2.90 -0.95 1.18
H 2.20 -2.38 1.92
H 2.69 -1.11 3.91
H 2.44 0.42 3.07
H 0.40 0.20 4.32
H 0.68 -2.20 4.98
H -0.94 -1.89 4.37
H 0.23 -2.71 3.35
H 0.10 0.88 2.07
H -2.36 1.52 2.39
H -3.43 0.24 3.00
H -2.00 0.76 3.93
H -1.28 3.35 -1.24